Calculated enthalpies of isomers (isolated molecules, 298.15 K):

**C11H11FOS (±0.2 kcal/mol)**

isomer,enthalpy above the lowest of these (kcal/mol)
C=CO[C@H](S)/C=C/c1ccc(F)cc1,0.0
C=CO[C@H](S)/C=C\c1ccc(F)cc1,1.5

**C10H11NO2 (±0.2 kcal/mol)**

isomer,enthalpy above the lowest of these (kcal/mol)
CC(=O)O[N@]1C[C@H]1c1ccccc1,0.0
CC(=O)O[N@]1C[C@@H]1c1ccccc1,0.9

**C11H10F2O3 (±0.3 kcal/mol)**

isomer,enthalpy above the lowest of these (kcal/mol)
O=C(/C=C/[C@H](O)C(F)F)Oc1ccccc1,0.0
O=C(/C=C\[C@H](O)C(F)F)Oc1ccccc1,0.6

**C14H21N3O (±0.8 kcal/mol)**

isomer,enthalpy above the lowest of these (kcal/mol)
c1cnc2c(n1)CCC(N[C@H]1CCCOC1)CC2,0.0
c1ccc2c(c1)NCN2CN[C@H]1CCCCCO1,3.9
C(=N\[C@]12CCCCC[C@@H]1CCCC2)/c1ncno1,17.4
CCc1nccc2c1[C@H](NN)[C@@]2(C=O)C(C)(C)C,32.0
C(=N/[C@H]1CCNCC[C@H]2CCC[C@@H]21)/c1ccno1,41.7
C=C[C@]1(Oc2ccnnc2)CC[C@H](CN(C)C)C1,42.8